Enthalpies of isomers, calculated (isolated molecules, 298.15 K)

C3H5NO (±0.011 eV)

{"isomer": "N=C/C=C\\O", "delta_h_relative_to_the_lowest_isomer_listed_ev": 0.257}
{"isomer": "N/C=C\\C=O", "delta_h_relative_to_the_lowest_isomer_listed_ev": 0.000}

C6H8O2 (±0.016 eV)

{"isomer": "C=C([C@@H]1CO1)[C@H]1CO1", "delta_h_relative_to_the_lowest_isomer_listed_ev": 2.425}
{"isomer": "C[C@@H](O)c1ccco1", "delta_h_relative_to_the_lowest_isomer_listed_ev": 0.000}
{"isomer": "COCC#CCC=O", "delta_h_relative_to_the_lowest_isomer_listed_ev": 2.012}
{"isomer": "CC#CCC(=O)OC", "delta_h_relative_to_the_lowest_isomer_listed_ev": 0.757}
{"isomer": "C#C[C@@H](C)OC(C)=O", "delta_h_relative_to_the_lowest_isomer_listed_ev": 0.723}

C6H10BrN (±0.008 eV)

{"isomer": "C=CCN(C)/C=C\\Br", "delta_h_relative_to_the_lowest_isomer_listed_ev": 0.114}
{"isomer": "C=CCN(C)/C=C/Br", "delta_h_relative_to_the_lowest_isomer_listed_ev": 0.000}

C9H18O3 (±0.01 eV)

{"isomer": "OCC[C@@H](O)[C@@H](O)CC1CCC1", "delta_h_relative_to_the_lowest_isomer_listed_ev": 0.010}
{"isomer": "OCC[C@@H](O)[C@H](O)CC1CCC1", "delta_h_relative_to_the_lowest_isomer_listed_ev": 0.000}

C5H9NO2 (±0.008 eV)

{"isomer": "N[C@@H]1CO[C@@H](C=O)C1", "delta_h_relative_to_the_lowest_isomer_listed_ev": 0.091}
{"isomer": "N[C@@H]1CO[C@H](C=O)C1", "delta_h_relative_to_the_lowest_isomer_listed_ev": 0.000}

C11H13NOS (±0.01 eV)

{"isomer": "Nc1ccc([C@@H]2CC[C@@H](S)C2=O)cc1", "delta_h_relative_to_the_lowest_isomer_listed_ev": 0.025}
{"isomer": "Nc1ccc([C@@H]2CC[C@H](S)C2=O)cc1", "delta_h_relative_to_the_lowest_isomer_listed_ev": 0.000}

C13H25N4O4PS2 (±0.015 eV)

{"isomer": "C[C@@H](CO)c1nc([P@](CCN)[C@@H](O[C@@H]2CCCS2)S(C)(=O)=O)n[nH]1", "delta_h_relative_to_the_lowest_isomer_listed_ev": 0.243}
{"isomer": "C[C@@H](CO)c1nc([P@@](CCN)[C@@H](O[C@@H]2CCCS2)S(C)(=O)=O)n[nH]1", "delta_h_relative_to_the_lowest_isomer_listed_ev": 0.092}
{"isomer": "C[C@@H](CO)c1nc([P@@](CCN)[C@H](O[C@H]2CCCS2)S(C)(=O)=O)n[nH]1", "delta_h_relative_to_the_lowest_isomer_listed_ev": 0.000}
{"isomer": "C[C@@H](CO)c1nc([P@@](CCN)[C@H](O[C@@H]2CCCS2)S(C)(=O)=O)n[nH]1", "delta_h_relative_to_the_lowest_isomer_listed_ev": 0.196}

C12H15NO (±0.01 eV)

{"isomer": "CC(C)CC(=O)/N=C\\c1ccccc1", "delta_h_relative_to_the_lowest_isomer_listed_ev": 0.130}
{"isomer": "CC(C)CC(=O)/N=C/c1ccccc1", "delta_h_relative_to_the_lowest_isomer_listed_ev": 0.000}